Calculated bond dissociation enthalpies (gas phase, 298.15 K, from a machine-learned potential, ±0.5 kcal/mol):

CSCN(C)C(=O)CS

bond: radicals formed | bond dissociation enthalpy (kcal/mol)
- C-H: [CH2]SCN(C)C(=O)CS + [H] | 94.2
- C-H: [CH2]N(CSC)C(=O)CS + [H] | 93.9
- C-H: CS[CH]N(C)C(=O)CS + [H] | 91.6
- C-N: C[N]CSC + O=[C]CS | 91.5
- C-N: CSC[N]C(=O)CS + [CH3] | 88.9
- S-H: CSCN(C)C(=O)C[S] + [H] | 87.2
- C-H: CSCN(C)C(=O)[CH]S + [H] | 84.1
- C-N: [CH2]SC + C[N]C(=O)CS | 83.2
- C-C: CSCN(C)[C]=O + [CH2]S | 78.2
- C-S: [CH3] + CN(C[S])C(=O)CS | 74.9
- C-S: [CH2]C(=O)N(C)CSC + [SH] | 70.4
- C-S: C[S] + [CH2]N(C)C(=O)CS | 66.7

CSCN(C)C(=O)Cc1ccccc1

- C-H: CSCN(C)C(=O)Cc1[c]cccc1 + [H] | 113.4
- C-H: CSCN(C)C(=O)Cc1cc[c]cc1 + [H] | 113.0
- C-H: CSCN(C)C(=O)Cc1c[c]ccc1 + [H] | 112.6
- C-C: [CH2]C(=O)N(C)CSC + [c]1ccccc1 | 100.2
- C-H: [CH2]SCN(C)C(=O)Cc1ccccc1 + [H] | 94.5
- C-H: [CH2]N(CSC)C(=O)Cc1ccccc1 + [H] | 93.6
- C-N: C[N]CSC + O=[C]Cc1ccccc1 | 92.8
- C-H: CS[CH]N(C)C(=O)Cc1ccccc1 + [H] | 91.1
- C-N: CSC[N]C(=O)Cc1ccccc1 + [CH3] | 88.5
- C-H: CSCN(C)C(=O)[CH]c1ccccc1 + [H] | 86.7
- C-N: [CH2]SC + C[N]C(=O)Cc1ccccc1 | 83.9
- C-S: [CH3] + CN(C[S])C(=O)Cc1ccccc1 | 75.2
- C-C: CSCN(C)[C]=O + [CH2]c1ccccc1 | 74.0
- C-S: C[S] + [CH2]N(C)C(=O)Cc1ccccc1 | 67.4

Cc1ccc(CC(=O)N(C)CCC#N)cc1

- C-C: [CH2]CN(C)C(=O)Cc1ccc(C)cc1 + [C]#N | 122.6
- C-H: Cc1[c]cc(CC(=O)N(C)CCC#N)cc1 + [H] | 112.6
- C-H: Cc1c[c]c(CC(=O)N(C)CCC#N)cc1 + [H] | 112.5
- C-C: [CH3] + CN(CCC#N)C(=O)Cc1cc[c]cc1 | 103.6
- C-C: Cc1cc[c]cc1 + [CH2]C(=O)N(C)CCC#N | 100.1
- C-H: Cc1ccc(CC(=O)N(C)[CH]CC#N)cc1 + [H] | 96.6
- C-H: Cc1ccc(CC(=O)N(C)C[CH]C#N)cc1 + [H] | 94.6
- C-H: [CH2]N(CCC#N)C(=O)Cc1ccc(C)cc1 + [H] | 93.6
- C-N: Cc1ccc(C[C]=O)cc1 + C[N]CCC#N | 92.1
- C-N: C[N]C(=O)Cc1ccc(C)cc1 + [CH2]CC#N | 91.8
- C-H: [CH2]c1ccc(CC(=O)N(C)CCC#N)cc1 + [H] | 90.7
- C-N: Cc1ccc(CC(=O)[N]CCC#N)cc1 + [CH3] | 90.1
- C-H: Cc1ccc([CH]C(=O)N(C)CCC#N)cc1 + [H] | 85.7
- C-C: [CH2]N(C)C(=O)Cc1ccc(C)cc1 + [CH2]C#N | 76.9
- C-C: [CH2]c1ccc(C)cc1 + CN([C]=O)CCC#N | 75.0

Cc1ccc(CN(C)C(=O)CCCl)cc1

- C-H: Cc1[c]cc(CN(C)C(=O)CCCl)cc1 + [H] | 112.5
- C-H: Cc1c[c]c(CN(C)C(=O)CCCl)cc1 + [H] | 112.3
- C-C: [CH3] + CN(Cc1cc[c]cc1)C(=O)CCCl | 103.4
- C-H: Cc1ccc(CN(C)C(=O)C[CH]Cl)cc1 + [H] | 98.3
- C-H: Cc1ccc(CN(C)C(=O)[CH]CCl)cc1 + [H] | 95.8
- C-C: Cc1cc[c]cc1 + [CH2]N(C)C(=O)CCCl | 95.7
- C-N: C[N]Cc1ccc(C)cc1 + O=[C]CCCl | 93.1
- C-H: [CH2]N(Cc1ccc(C)cc1)C(=O)CCCl + [H] | 92.7
- C-N: Cc1ccc(C[N]C(=O)CCCl)cc1 + [CH3] | 89.8
- C-H: [CH2]c1ccc(CN(C)C(=O)CCCl)cc1 + [H] | 89.4
- C-C: [CH2]C(=O)N(C)Cc1ccc(C)cc1 + [CH2]Cl | 86.1
- C-C: Cc1ccc(CN(C)[C]=O)cc1 + [CH2]CCl | 85.4
- C-H: Cc1ccc([CH]N(C)C(=O)CCCl)cc1 + [H] | 85.3
- C-Cl: [CH2]CC(=O)N(C)Cc1ccc(C)cc1 + [Cl] | 85.2
- C-N: [CH2]c1ccc(C)cc1 + C[N]C(=O)CCCl | 78.7

C#CC=NC(=O)C[Si](C)(C)C

- C-H: [C]#CC=NC(=O)C[Si](C)(C)C + [H] | 133.5
- C-C: [C]#C + [CH]=NC(=O)C[Si](C)(C)C | 124.3
- C-H: C#CC=NC(=O)C[Si]([CH2])(C)C + [H] | 101.3
- C-H: C#CC=NC(=O)[CH][Si](C)(C)C + [H] | 95.6
- C-H: C#C[C]=NC(=O)C[Si](C)(C)C + [H] | 94.9
- C-Si: C#CC=NC(=O)C[Si](C)C + [CH3] | 92.6
- C-Si: C#CC=NC([CH2])=O + C[Si](C)C | 89.2
- C-N: C#CC=[N] + C[Si](C)(C)C[C]=O | 77.7
- C-C: C#CC=N[C]=O + [CH2][Si](C)(C)C | 65.5

C#CCC(=O)N=C

- C-H: [C]#CCC(=O)N=C + [H] | 133.7
- C-C: [C]#C + [CH2]C(=O)N=C | 117.8
- C-H: [CH]=NC(=O)CC#C + [H] | 98.6
- C-H: C#C[CH]C(=O)N=C + [H] | 85.3
- C-N: C#CC[C]=O + C=[N] | 74.4
- C-C: C#C[CH2] + C=N[C]=O | 57.3

C#CCC(=O)N=C[N+](=O)[O-]

- C-H: [C]#CCC(=O)N=C[N+](=O)[O-] + [H] | 134.1
- C-C: [C]#C + [CH2]C(=O)N=C[N+](=O)[O-] | 119.9
- C-H: C#CCC(=O)N=[C][N+](=O)[O-] + [H] | 105.6
- C-H: C#C[CH]C(=O)N=C[N+](=O)[O-] + [H] | 86.0
- C-N: C#CC[C]=O + [N]=C[N+](=O)[O-] | 82.6
- C-N: [CH]=NC(=O)CC#C + O=[N+][O-] | 57.4
- C-C: C#C[CH2] + O=[C]N=C[N+](=O)[O-] | 50.5

C#CCC(=O)N=C[Si](C)(C)C

- C-H: [C]#CCC(=O)N=C[Si](C)(C)C + [H] | 133.6
- C-C: [C]#C + [CH2]C(=O)N=C[Si](C)(C)C | 118.4
- C-H: C#CCC(=O)N=C[Si]([CH2])(C)C + [H] | 101.1
- C-Si: C#CCC(=O)N=C[Si](C)C + [CH3] | 90.4
- C-H: C#CCC(=O)N=[C][Si](C)(C)C + [H] | 89.6
- C-Si: [CH]=NC(=O)CC#C + C[Si](C)C | 88.9
- C-H: C#C[CH]C(=O)N=C[Si](C)(C)C + [H] | 85.5
- C-N: C#CC[C]=O + C[Si](C)(C)C=[N] | 70.2
- C-C: C#C[CH2] + C[Si](C)(C)C=N[C]=O | 54.0